## Conformers of N#Cc1cc(C(N)=O)on1, computed (isolated molecules, atoms numbered as in the SMILES, hydrogens last, ±0.4 kJ/mol)

conformer  shape                                  relative energy (kJ/mol)
1          C4-C5-C6-N7 -180°; C5-C6-N7-H12 -179°  0.00
2          C4-C5-C6-N7 0°; C5-C6-N7-H12 179°      18.20

13
N#Cc1cc(C(N)=O)on1 conformer 1, 0.00 kJ/mol
N 3.3340 2.8716 0.1625
C 2.4649 2.1162 0.2696
C 1.3876 1.1804 0.3425
C 0.6524 0.6172 -0.7320
C -0.2295 -0.1906 -0.0983
C -1.2962 -1.0756 -0.6371
N -2.0024 -1.7470 0.2972
O -1.4748 -1.1490 -1.8345
O -0.0478 -0.1258 1.2363
N 0.9800 0.7460 1.5173
H 0.7576 0.7824 -1.7871
H -2.7258 -2.3700 -0.0112
H -1.8000 -1.6558 1.2749

13
N#Cc1cc(C(N)=O)on1 conformer 2, 18.20 kJ/mol
N 4.1623 0.1709 -0.9811
C 3.1088 0.3377 -0.5342
C 1.7829 0.4894 -0.0257
C 0.6266 -0.2414 -0.3960
C -0.3422 0.3075 0.3820
C -1.8054 0.0682 0.5519
N -2.3077 -0.9123 -0.2378
O -2.4630 0.7152 1.3337
O 0.1808 1.2780 1.1486
N 1.5217 1.3946 0.8932
H 0.5605 -1.0324 -1.1195
H -3.2849 -1.1239 -0.1537
H -1.7405 -1.4514 -0.8613